## Conformers of C#Cc1[nH]c(CCC[C@@]2(C)C[C@@H]3CCCCC[C@H]3N2)cc1NC, calculated (gas phase, atoms numbered as in the SMILES, hydrogens last, from a machine-learned potential, ±0.1 kcal/mol)

conformer: shape, relative energy (kcal/mol)
1: N4-C5-C6-C7 59°; C5-C6-C7-C8 62°; C6-C7-C8-C9 -167°; C7-C8-C9-C10 -60°; C20-C21-N22-C23 -28°, 0.00
2: N4-C5-C6-C7 59°; C5-C6-C7-C8 60°; C6-C7-C8-C9 179°; C7-C8-C9-C10 58°; C20-C21-N22-C23 30°, 0.44
3: N4-C5-C6-C7 102°; C5-C6-C7-C8 -63°; C6-C7-C8-C9 177°; C7-C8-C9-C10 -177°; C20-C21-N22-C23 28°, 1.08
4: N4-C5-C6-C7 86°; C5-C6-C7-C8 -51°; C6-C7-C8-C9 -73°; C7-C8-C9-C10 -170°; C20-C21-N22-C23 -29°; hydrogen bond N4-H···N19 2.05 Å, 1.42
5: N4-C5-C6-C7 65°; C5-C6-C7-C8 60°; C6-C7-C8-C9 174°; C7-C8-C9-C10 63°; C20-C21-N22-C23 32°, 2.27